Computed geometry (isolated molecules, Å, at the energy minimum)

23
C9H8ClF3O2
F 0.3198 -2.1452 -2.1551
H -2.7742 -2.8625 1.5005
C -1.1103 -0.2153 -0.5067
H 1.8100 2.3139 0.8788
Cl -2.4767 2.1452 -1.1890
H 2.0266 -0.3141 1.0863
H 0.5036 -1.0561 1.6534
H -1.7430 1.3630 0.8935
C 0.7534 2.0703 1.0304
O 0.6131 0.9626 1.9137
H -1.2661 -0.3398 -1.5770
C -2.3008 -2.1097 0.9201
C 0.3997 0.0588 -0.2532
C -1.7729 -1.2584 0.2500
F 2.4449 -1.8598 -2.3099
H 0.3923 2.0931 -1.1676
C 0.9422 -0.1939 1.1597
C -1.3808 1.2567 -0.1243
C 0.1210 1.5771 -0.2518
C 1.3983 -1.6650 -1.5300
F 1.5523 -2.3929 -0.4195
H 0.2429 2.9201 1.4769
O 1.3047 -0.3482 -1.2791
SMILES: C#C[C@H]1[C@H](Cl)[C@H]2COC[C@@]12OC(F)(F)F

20
C7H9ClFNO
N -1.2988 1.3289 0.5121
C 0.0457 -0.9723 -0.4793
H -1.8017 -1.4149 -1.4090
C -1.8580 0.6072 -0.6328
C -1.4572 -0.8548 -0.5414
H -2.9408 0.6999 -0.5866
F 0.5594 -0.4610 -1.6743
H 0.2270 -0.4922 1.5906
H -1.8748 -1.3042 0.3584
C 3.2822 -0.3918 0.6313
H 1.3561 -2.3320 -0.2320
Cl 0.7150 2.3211 1.8641
H 0.5876 1.7757 -0.3943
C 0.1443 1.3282 0.4989
C 0.6344 -0.1113 0.6525
H -1.5213 1.0171 -1.5920
C 2.0887 -0.2309 0.6622
H 4.3380 -0.5054 0.6163
H -1.6283 2.2849 0.5281
O 0.4026 -2.2920 -0.3729
SMILES: C#C[C@H]1[C@H](Cl)NCC[C@@]1(O)F